Electron affinities of radicals, calculated (isolated molecules, 298.15 K, ±0.6 kcal/mol):

| radical | anion | electron affinity (kcal/mol) |
| --- | --- | --- |
| COc1cccc2ccc(C([NH])=O)cc12 | COc1cccc2ccc(C([NH-])=O)cc12 | 70.1 |
| O=C[CH]OC(=O)Cc1ccccc1 | O=C[CH-]OC(=O)Cc1ccccc1 | 49.0 |
| O=CCOC(=O)[CH]c1ccccc1 | O=CCOC(=O)[CH-]c1ccccc1 | 53.1 |